Electron affinities of radicals, computed (isolated molecules, 298.15 K, from a machine-learned potential, ±1.9 kJ/mol)

{"radical": "N#C[CH]N1C=CCC1", "anion": "N#C[CH-]N1C=CCC1", "electron_affinity_kj_per_mol": 112.5}
{"radical": "O=C(O)[CH]N1C=CCC1", "anion": "O=C(O)[CH-]N1C=CCC1", "electron_affinity_kj_per_mol": 120.1}
{"radical": "[NH]C(=O)N1C=CCC1", "anion": "[NH-]C(=O)N1C=CCC1", "electron_affinity_kj_per_mol": 266.2}